Conformers of NC(=O)[C@@H]1C[C@@H]1/C=C/c1ccccc1 (computed, gas phase, atoms numbered as in the SMILES, hydrogens last, ±0.004 eV)

| conformer | shape | energy above the lowest (eV) |
| --- | --- | --- |
| 1 | H15-N1-C2-O3 9°; N1-C2-C4-C5 -164°; C5-C6-C7-C8 150°; C7-C8-C9-C10 -7° | 0.000 |
| 2 | H15-N1-C2-O3 165°; N1-C2-C4-C5 -179°; C5-C6-C7-C8 -3°; C7-C8-C9-C10 159° | 0.110 |
| 3 | H15-N1-C2-O3 -160°; N1-C2-C4-C5 36°; C5-C6-C7-C8 28°; C7-C8-C9-C10 11° | 0.131 |
| 4 | H15-N1-C2-O3 -13°; N1-C2-C4-C5 21°; C5-C6-C7-C8 -117°; C7-C8-C9-C10 13° | 0.210 |